## Conformers, computed (isolated molecules, atoms numbered as in the SMILES, hydrogens last, machine-learned potential, ±0.4 kJ/mol)

### COCCc1cccs1

| conformer | shape | relative energy (kJ/mol) |
| --- | --- | --- |
| 1 | C1-O2-C3-C4 179°; O2-C3-C4-C5 -180°; C3-C4-C5-C6 94° | 0.0 |
| 2 | C1-O2-C3-C4 175°; O2-C3-C4-C5 -69°; C3-C4-C5-C6 76° | 1.5 |
| 3 | C1-O2-C3-C4 176°; O2-C3-C4-C5 -69°; C3-C4-C5-C6 80° | 1.5 |
| 4 | C1-O2-C3-C4 80°; O2-C3-C4-C5 177°; C3-C4-C5-C6 -92° | 4.8 |

19
COCCc1cccs1 conformer 1, 0.0 kJ/mol
C -3.1658 1.6030 -0.1984
O -2.2247 1.0704 0.7038
C -1.1400 0.4791 0.0277
C -0.1630 -0.0467 1.0641
C 1.0298 -0.6845 0.4258
C 2.2404 -0.1153 0.1408
C 3.1318 -0.9985 -0.5289
C 2.5802 -2.2283 -0.7434
S 0.9830 -2.3119 -0.1323
H -3.9619 2.0513 0.3886
H -3.5863 0.8216 -0.8387
H -2.7123 2.3693 -0.8345
H -0.6426 1.2158 -0.6153
H -1.4898 -0.3388 -0.6146
H -0.6843 -0.7521 1.7115
H 0.1670 0.7837 1.6881
H 2.4814 0.9030 0.4081
H 4.1325 -0.7353 -0.8338
H 3.0248 -3.0858 -1.2185

19
COCCc1cccs1 conformer 2, 1.5 kJ/mol
C 1.7893 2.3379 -0.1915
O 0.7950 1.5500 0.4189
C -0.3970 1.5493 -0.3318
C -1.3703 0.5781 0.3112
C -0.9386 -0.8495 0.1803
C 0.0400 -1.5120 0.8683
C 0.2114 -2.8559 0.4361
C -0.6389 -3.1924 -0.5781
S -1.6483 -1.8775 -1.0027
H 2.6656 2.3106 0.4490
H 1.4585 3.3751 -0.3045
H 2.0509 1.9446 -1.1783
H -0.1919 1.2491 -1.3667
H -0.8276 2.5581 -0.3492
H -2.3508 0.7156 -0.1469
H -1.4662 0.8376 1.3660
H 0.6209 -1.0410 1.6461
H 0.9301 -3.5405 0.8593
H -0.7320 -4.1372 -1.0854

19
COCCc1cccs1 conformer 3, 1.5 kJ/mol
C 0.2398 2.7321 -1.1243
O 0.6491 1.6291 -0.3507
C -0.2038 1.4292 0.7520
C 0.2359 0.1725 1.4812
C -0.0095 -1.0747 0.6910
C 0.7364 -1.6016 -0.3264
C 0.1605 -2.7736 -0.8900
C -1.0179 -3.1170 -0.2922
S -1.4241 -2.0180 0.9556
H -0.7642 2.5765 -1.5301
H 0.9451 2.8363 -1.9432
H 0.2385 3.6517 -0.5308
H -0.1514 2.2933 1.4261
H -1.2421 1.3252 0.4133
H -0.2931 0.1227 2.4339
H 1.2996 0.2596 1.7047
H 1.6579 -1.1520 -0.6628
H 0.6003 -3.3353 -1.6996
H -1.6569 -3.9560 -0.5077

19
COCCc1cccs1 conformer 4, 4.8 kJ/mol
C 2.9353 0.6251 1.4976
O 1.9218 -0.2858 1.8580
C 0.6866 -0.0091 1.2370
C 0.6216 -0.5104 -0.2061
C -0.7233 -0.2530 -0.8070
C -1.8118 -1.0810 -0.8308
C -2.9584 -0.4823 -1.4232
C -2.7223 0.7965 -1.8370
S -1.1101 1.2707 -1.5087
H 3.1866 0.5659 0.4355
H 3.8162 0.3687 2.0790
H 2.6376 1.6518 1.7310
H -0.0765 -0.5172 1.8251
H 0.4763 1.0667 1.2676
H 0.8174 -1.5827 -0.2095
H 1.3999 -0.0344 -0.8035
H -1.7871 -2.0882 -0.4416
H -3.9091 -0.9783 -1.5414
H -3.4007 1.4771 -2.3220

### CC(=O)N1COC[C@H]2CNCCC[C@@H]21

| conformer | shape | relative energy (kJ/mol) |
| --- | --- | --- |
| 1 | C1-C2-N4-C5 5° | 0.0 |
| 2 | C1-C2-N4-C5 -176° | 4.4 |
| 3 | C1-C2-N4-C5 19° | 8.1 |
| 4 | C1-C2-N4-C5 -36° | 9.1 |
| 5 | C1-C2-N4-C5 9° | 12.0 |

### CC(=N)OCc1ccco1

| conformer | shape | relative energy (kJ/mol) |
| --- | --- | --- |
| 1 | C1-C2-O4-C5 178°; C2-O4-C5-C6 -83°; O4-C5-C6-C7 94° | 0.0 |
| 2 | C1-C2-O4-C5 -179°; C2-O4-C5-C6 177°; O4-C5-C6-C7 106° | 0.9 |
| 3 | C1-C2-O4-C5 180°; C2-O4-C5-C6 -177°; O4-C5-C6-C7 -106° | 4.6 |
| 4 | C1-C2-O4-C5 -177°; C2-O4-C5-C6 -77°; O4-C5-C6-C7 -78° | 13.4 |
| 5 | C1-C2-O4-C5 179°; C2-O4-C5-C6 -180°; O4-C5-C6-C7 0° | 15.6 |

19
CC(=N)OCc1ccco1 conformer 1, 0.0 kJ/mol
C -1.0034 -2.7782 -0.8706
C -0.2852 -1.4796 -1.0685
N 0.9407 -1.2891 -1.3391
O -1.1411 -0.4501 -0.9155
C -0.5758 0.8673 -1.0364
C 0.0445 1.3288 0.2256
C 1.3123 1.2923 0.7087
C 1.2639 1.8801 2.0120
C -0.0307 2.2252 2.2178
O -0.7922 1.8994 1.1429
H -1.8564 -2.8347 -1.5438
H -0.3397 -3.6182 -1.0523
H -1.3830 -2.8310 0.1483
H 1.4136 -2.1809 -1.4297
H 0.1607 0.8695 -1.8345
H -1.4183 1.5035 -1.2921
H 2.1589 0.8759 0.1938
H 2.0784 2.0273 2.6983
H -0.5474 2.6925 3.0351

19
CC(=N)OCc1ccco1 conformer 2, 0.9 kJ/mol
C -0.3126 1.8154 -2.6779
C -0.1206 0.4208 -2.1687
N 0.0158 -0.6549 -2.8298
O -0.1123 0.4114 -0.8223
C 0.0826 -0.8783 -0.2235
C 0.1318 -0.7059 1.2413
C -0.7498 -0.9875 2.2334
C -0.1218 -0.5905 3.4568
C 1.0913 -0.0989 3.1073
O 1.2680 -0.1634 1.7626
H 0.4655 2.4627 -2.2781
H -1.2716 2.2004 -2.3364
H -0.2812 1.8369 -3.7630
H -0.0139 -0.4550 -3.8227
H -0.7403 -1.5359 -0.4974
H 1.0047 -1.3108 -0.6088
H -1.7260 -1.4199 2.1049
H -0.5177 -0.6613 4.4536
H 1.9082 0.3146 3.6686

19
CC(=N)OCc1ccco1 conformer 3, 4.6 kJ/mol
C -2.5556 1.6324 1.2070
C -1.0571 1.5516 1.1521
N -0.2160 2.3296 1.6997
O -0.6503 0.4974 0.4212
C 0.7735 0.3507 0.3077
C 1.0509 -0.7928 -0.5828
C 1.4880 -2.0571 -0.3557
C 1.5669 -2.6932 -1.6356
C 1.1700 -1.7626 -2.5365
O 0.8549 -0.5963 -1.9170
H -2.8918 1.5084 2.2345
H -3.0041 0.8587 0.5922
H -2.8859 2.6075 0.8560
H -0.7027 3.0634 2.2030
H 1.1931 1.2754 -0.0849
H 1.2009 0.1762 1.2932
H 1.7223 -2.4808 0.6046
H 1.8768 -3.6992 -1.8535
H 1.0664 -1.7693 -3.6054

19
CC(=N)OCc1ccco1 conformer 4, 13.4 kJ/mol
C 0.9522 -3.0588 0.0584
C 0.0280 -1.9033 -0.1445
N -0.5404 -1.6800 -1.2528
O -0.0743 -1.1916 1.0171
C -0.9597 -0.0724 1.0455
C -0.4281 1.1374 0.3667
C 0.4806 2.0770 0.7322
C 0.5911 2.9841 -0.3682
C -0.2640 2.5285 -1.3150
O -0.8968 1.4055 -0.8875
H 1.9398 -2.6947 0.3363
H 1.0153 -3.6339 -0.8582
H 0.5910 -3.6874 0.8703
H -1.1103 -0.8404 -1.2530
H -1.0920 0.1339 2.1036
H -1.9271 -0.3439 0.6188
H 1.0079 2.1132 1.6691
H 1.2169 3.8550 -0.4419
H -0.5301 2.8718 -2.2969